Geometry (computed, isolated molecules, Å, at the energy minimum)

53
C17H29BrN2O2S2
H -2.009 1.691 2.594
N 0.574 -3.757 0.484
H -0.956 -2.407 0.699
C 1.023 2.101 1.158
H -1.295 5.002 -0.711
H 0.605 -5.212 -1.086
H 3.008 2.779 -1.451
H 1.863 -3.956 -1.159
C 1.339 -0.935 1.042
H -2.101 3.428 0.886
H -1.097 0.633 1.527
C -0.846 4.234 -1.354
H -1.040 -5.126 0.814
H -1.495 -3.956 -1.215
C -0.234 -4.601 1.349
C -1.437 2.587 0.668
H 0.661 -0.513 1.783
O 1.123 1.895 2.349
H -1.135 1.293 -1.023
H 0.061 3.942 1.393
C 0.007 3.130 0.658
H 1.958 -5.241 0.048
H -3.190 -0.144 0.805
C -0.203 -2.642 -0.061
C -1.849 1.420 1.554
C -0.961 -3.017 -1.332
H 1.088 4.211 -0.684
C 1.279 -4.580 -0.490
H 1.375 1.283 -0.791
H -0.134 -0.576 -0.494
C 3.169 -0.691 -0.488
H 3.760 -1.514 -0.091
H -2.895 3.623 -1.712
H 0.406 -5.355 1.804
N 0.296 3.583 -0.706
O -3.117 1.480 -0.476
H 3.120 0.209 1.481
C -1.845 2.066 -0.699
C 1.906 1.384 0.154
Br -2.320 -1.689 -1.759
H 3.812 -0.038 -1.074
C 2.445 0.038 0.642
H -4.033 1.318 1.347
H -0.678 -4.004 2.144
C 0.594 -1.343 -0.224
H 1.792 -1.829 1.473
H -0.478 4.740 -2.245
H -0.309 -3.072 -2.200
C -1.898 3.182 -1.726
S 3.291 2.551 -0.165
H -1.716 2.789 -2.725
C -3.135 0.944 0.856
S 1.850 -1.338 -1.568

Structure: CN(C)[C@H](CBr)[C@H]1C[C@H]([C@H](S)C(=O)[C@H]2NCC[C@@H]3OCC[C@H]32)CS1

36
C10H19N5OS
H -0.156 1.389 -1.318
H -2.412 -0.584 1.892
N -0.776 -1.248 -4.375
H -0.277 2.927 2.978
C 2.292 1.080 -1.901
N -0.419 0.721 -3.777
H -0.720 -1.471 -0.436
H 0.800 1.540 3.100
N -0.720 -0.010 -4.819
H -1.242 -1.906 1.879
O -1.922 -1.445 4.293
H 3.324 1.065 -1.554
H -0.024 -0.822 3.754
N -0.531 -1.390 -3.083
H 1.964 -1.589 -2.116
S -1.380 1.128 4.013
H 1.447 -1.799 -0.436
C -0.789 -0.390 -0.295
H 2.281 0.785 -2.959
C -0.448 -0.039 1.151
H 0.180 1.972 0.747
H -1.536 1.822 1.147
C -0.307 -0.129 -2.725
C 2.007 -1.154 -1.109
H -1.731 -1.311 5.224
C 0.068 0.321 -1.340
N 1.498 0.206 -1.053
H -0.999 -2.022 -4.977
H 0.586 -0.344 1.342
C -0.213 1.850 2.836
H -1.833 -0.128 -0.490
C -0.534 1.465 1.400
H 1.916 2.100 -1.831
C -1.078 -0.607 3.543
H 3.047 -1.146 -0.784
C -1.365 -0.838 2.078

Structure: CN(C)[C@H](C[C@H]1CCS[C@@H](O)C1)c1nn[nH]n1

36
C10H19N5OS
C 2.196 0.078 1.399
H -0.306 2.386 -2.807
C 0.746 0.328 -0.599
C -1.855 0.223 -3.329
C -1.311 -1.026 -0.834
C -0.115 1.074 1.664
C 2.350 -0.247 2.873
C 0.749 0.067 0.906
N -1.766 -2.983 -0.464
H -0.567 -0.194 3.351
H -1.268 1.060 -0.915
N -0.863 -2.249 -1.091
H 2.770 -0.662 0.836
O 1.913 -1.580 3.060
C -0.630 0.234 -1.268
H 0.122 1.488 -4.275
H 1.885 -1.744 4.006
C -0.158 0.798 3.159
H -0.782 1.526 3.675
H -2.477 1.080 -3.029
H -1.737 -3.988 -0.451
S 1.470 0.924 3.937
H -1.140 1.035 1.289
N -0.529 0.266 -2.728
H 0.349 -0.934 1.096
H 1.203 1.449 -2.890
H 2.643 1.057 1.215
H 1.400 -0.393 -1.095
H 0.266 2.085 1.489
C 0.159 1.462 -3.188
N -2.713 -2.303 0.148
H 1.161 1.323 -0.772
H 3.397 -0.139 3.167
H -1.754 0.231 -4.412
H -2.372 -0.690 -3.042
N -2.436 -1.042 -0.080

Structure: CN(C)[C@H](C[C@@H]1CCS[C@@H](O)C1)c1nn[nH]n1